Bond lengths and angles, calculated (gas phase, atoms numbered as in the SMILES, hydrogens last):

C=C(C)[C@@H](C)OO:

bond,length (Å)
C1=C2,1.335
C2-C3,1.500
C2-C4,1.508
C4-C5,1.515
C4-O6,1.433
O6-O7,1.444

angle,value (degrees)
C1-C2-C3,122.6
C1-C2-C4,120.1
C3-C2-C4,117.3
C2-C4-C5,113.9
C2-C4-O6,110.1
C5-C4-O6,104.5
C4-O6-O7,107.5

CC[C@@H]1CC[C@@]2(/C(Cl)=N\c3ncno3)CC[C@@H]2C[C@H]1C:

bond,length (Å)
C1-C2,1.525
C2-C3,1.535
C3-C4,1.543
C4-C5,1.528
C5-C6,1.524
C6-C7,1.512
C7-Cl8,1.762
C7=N9,1.257
N9-C10,1.361
C10:N11,1.301
N11:C12,1.370
C12:N13,1.301
N13:O14,1.409
C6-C15,1.571
C15-C16,1.547
C16-C17,1.542
C17-C18,1.515
C18-C19,1.538
C19-C20,1.527
C19-C3,1.556
C17-C6,1.553
O14:C10,1.336

angle,value (degrees)
C1-C2-C3,114.1
C2-C3-C4,108.7
C2-C3-C19,112.8
C4-C3-C19,111.4
C3-C4-C5,117.8
C4-C5-C6,113.4
C5-C6-C7,112.2
C5-C6-C15,118.7
C5-C6-C17,111.1
C7-C6-C15,106.5
C7-C6-C17,120.1
C15-C6-C17,86.3
C6-C7-Cl8,111.4
C6-C7-N9,136.1

CC(=O)Nc1cc(P(C)C)c[nH]1:

bond,length (Å)
C1-C2,1.506
C2=O3,1.222
C2-N4,1.361
N4-C5,1.398
C5:C6,1.372
C6:C7,1.433
C7-P8,1.803
P8-C9,1.840
P8-C10,1.840
C7:C11,1.377
C11:N12,1.368
N12:C5,1.362

angle,value (degrees)
C1-C2-O3,121.9
C1-C2-N4,115.3
O3-C2-N4,122.8
C2-N4-C5,125.7
N4-C5-C6,129.2
N4-C5-N12,121.6
C6-C5-N12,109.2
C5-C6-C7,106.6
C6-C7-P8,130.0
C6-C7-C11,106.7
P8-C7-C11,123.3
C7-P8-C9,100.3
C7-P8-C10,100.4
C9-P8-C10,98.5

C=Cc1cncc(C=C)c1:

bond,length (Å)
C1=C2,1.336
C2-C3,1.467
C3:C4,1.399
C4:N5,1.332
N5:C6,1.332
C6:C7,1.399
C7-C8,1.467
C8=C9,1.336
C7:C10,1.392
C10:C3,1.392

angle,value (degrees)
C1-C2-C3,126.4
C2-C3-C4,118.9
C2-C3-C10,123.9
C4-C3-C10,117.2
C3-C4-N5,124.4
C4-N5-C6,117.0
N5-C6-C7,124.4
C6-C7-C8,118.9
C6-C7-C10,117.2
C8-C7-C10,123.8
C7-C8-C9,126.3
C7-C10-C3,119.8

C=Cc1ccc(C(=O)c2sncc2C(N)=O)cc1:

bond,length (Å)
C1=C2,1.336
C2-C3,1.467
C3:C4,1.403
C4:C5,1.380
C5:C6,1.401
C6-C7,1.483
C7=O8,1.222
C7-C9,1.487
C9:S10,1.714
S10:N11,1.635
N11:C12,1.317
C12:C13,1.420
C13-C14,1.500
C14-N15,1.346
C14=O16,1.220
C6:C17,1.394
C17:C18,1.389
C18:C3,1.396
C13:C9,1.385

angle,value (degrees)
C1-C2-C3,126.1
C2-C3-C4,122.8
C2-C3-C18,118.9
C4-C3-C18,118.4
C3-C4-C5,120.7
C4-C5-C6,120.5
C5-C6-C7,117.8
C5-C6-C17,119.3
C7-C6-C17,122.8
C6-C7-O8,120.3
C6-C7-C9,118.9
O8-C7-C9,120.7
C7-C9-S10,120.0
C7-C9-C13,131.7

COC(=O)c1ccc([N+](=O)[O-])c(CSc2ccc(NN)cn2)c1:

bond,length (Å)
C1-O2,1.433
O2-C3,1.340
C3=O4,1.206
C3-C5,1.489
C5:C6,1.395
C6:C7,1.384
C7:C8,1.390
C8-N9,1.467
N9=O10,1.221
N9-O11,1.223
C8:C12,1.394
C12-C13,1.506
C13-S14,1.809
S14-C15,1.765
C15:C16,1.402
C16:C17,1.376
C17:C18,1.403
C18-N19,1.395
N19-N20,1.410
C18:C21,1.390
C21:N22,1.342
C12:C23,1.395
C23:C5,1.389
N22:C15,1.322

angle,value (degrees)
C1-O2-C3,114.2
O2-C3-O4,123.6
O2-C3-C5,112.3
O4-C3-C5,124.2
C3-C5-C6,122.1
C3-C5-C23,117.6
C6-C5-C23,120.3
C5-C6-C7,119.1
C6-C7-C8,119.5
C7-C8-N9,115.6
C7-C8-C12,123.0
N9-C8-C12,121.5
C8-N9-O10,117.8
C8-N9-O11,117.2